Bond strengths, computed (isolated molecules, 298.15 K, ±2 kJ/mol):

C=CCC(Cl)CCO:

bond	radicals formed	bond dissociation enthalpy (kJ/mol)
C-H	[CH]=CCC(Cl)CCO + hydrogen atom, [H]	468
C-H	C=[C]CC(Cl)CCO + hydrogen atom, [H]	454
O-H	C=CCC(Cl)CC[O] + hydrogen atom, [H]	443
C-C	vinyl radical, [CH]=C + [CH2]C(Cl)CCO	419
C-H	C=CCC(Cl)[CH]CO + hydrogen atom, [H]	414
C-H	C=CC[C](Cl)CCO + hydrogen atom, [H]	405
C-H	C=CCC(Cl)C[CH]O + hydrogen atom, [H]	398
C-O	[CH2]CC(Cl)CC=C + hydroxyl radical, [OH]	397
C-C	C=CC[CH]Cl + [CH2]CO	375
C-H	C=C[CH]C(Cl)CCO + hydrogen atom, [H]	366
C-C	[CH2]C(Cl)CC=C + [CH2]O	364
C-Cl	C=CC[CH]CCO + chlorine atom, [Cl]	361
C-C	allyl radical, [CH2]C=C + OCC[CH]Cl	311

CCC1CC(=O)N(S)C1:

bond	radicals formed	bond dissociation enthalpy (kJ/mol)
C-H	[CH2]CC1CC(=O)N(S)C1 + hydrogen atom, [H]	424
C-H	C[CH]C1CC(=O)N(S)C1 + hydrogen atom, [H]	409
C-H	CC[C]1CC(=O)N(S)C1 + hydrogen atom, [H]	406
C-H	CCC1[CH]C(=O)N(S)C1 + hydrogen atom, [H]	396
C-H	CCC1[CH]N(S)C(=O)C1 + hydrogen atom, [H]	392
C-C	methyl radical, [CH3] + [CH2]C1CC(=O)N(S)C1	371
C-C	ethyl radical, [CH2]C + O=C1C[CH]CN1S	361
S-H	CCC1CC(=O)N([S])C1 + hydrogen atom, [H]	307
N-S	CCC1C[N]C(=O)C1 + sulfanyl radical, [SH]	292

C1CSC2SCOC2C1:

bond	radicals formed	bond dissociation enthalpy (kJ/mol)
C-H	[CH]1CCSC2SCOC12 + hydrogen atom, [H]	413
C-H	[CH]1CSC2SCOC2C1 + hydrogen atom, [H]	410
C-H	[CH]1CCC2OCSC2S1 + hydrogen atom, [H]	391
C-H	C1CSC2SCO[C]2C1 + hydrogen atom, [H]	385
C-H	[CH]1OC2CCCSC2S1 + hydrogen atom, [H]	385
C-H	C1CS[C]2SCOC2C1 + hydrogen atom, [H]	363

C=Cc1c[nH]c(C)n1:

bond	radicals formed	bond dissociation enthalpy (kJ/mol)
C-C	vinyl radical, [CH]=C + Cc1n[c]c[nH]1	514
C-H	C=Cc1[c][nH]c(C)n1 + hydrogen atom, [H]	502
C-H	[CH]=Cc1c[nH]c(C)n1 + hydrogen atom, [H]	470
C-C	C=Cc1c[nH][c]n1 + methyl radical, [CH3]	459
C-H	C=[C]c1c[nH]c(C)n1 + hydrogen atom, [H]	447
C-H	[CH2]c1nc(C=C)c[nH]1 + hydrogen atom, [H]	376
N-H	C=CC1=C[N]C(C)=N1 + hydrogen atom, [H]	370

C=CCCC(=O)CC#N:

bond	radicals formed	bond dissociation enthalpy (kJ/mol)
C-C	[CH2]C(=O)CCC=C + [C]#N	472
C-H	[CH]=CCCC(=O)CC#N + hydrogen atom, [H]	465
C-H	C=[C]CCC(=O)CC#N + hydrogen atom, [H]	452
C-C	vinyl radical, [CH]=C + [CH2]CC(=O)CC#N	420
C-H	C=CC[CH]C(=O)CC#N + hydrogen atom, [H]	382
C-H	C=CCCC(=O)[CH]C#N + hydrogen atom, [H]	374
C-C	[CH2]CC=C + N#CC[C]=O	364
C-H	C=C[CH]CC(=O)CC#N + hydrogen atom, [H]	356
C-C	C=CCC[C]=O + [CH2]C#N	313
C-C	allyl radical, [CH2]C=C + [CH2]C(=O)CC#N	289

COCc1ccnnn1:

bond	radicals formed	bond dissociation enthalpy (kJ/mol)
C-H	COCc1[c]cnnn1 + hydrogen atom, [H]	473
C-H	COCc1c[c]nnn1 + hydrogen atom, [H]	450
C-H	[CH2]OCc1ccnnn1 + hydrogen atom, [H]	407
C-C	[CH2]OC + [c]1ccnnn1	406
C-O	methyl radical, [CH3] + [O]Cc1ccnnn1	354
C-H	CO[CH]c1ccnnn1 + hydrogen atom, [H]	347
C-O	methoxy radical, C[O] + [CH2]c1ccnnn1	316

CS(=O)(=O)CSCO:

bond	radicals formed	bond dissociation enthalpy (kJ/mol)
O-H	CS(=O)(=O)CSC[O] + hydrogen atom, [H]	452
C-H	[CH2]S(=O)(=O)CSCO + hydrogen atom, [H]	441
C-H	CS(=O)(=O)[CH]SCO + hydrogen atom, [H]	392
C-O	[CH2]SCS(C)(=O)=O + hydroxyl radical, [OH]	387
C-H	CS(=O)(=O)CS[CH]O + hydrogen atom, [H]	382
C-S	[CH2]S(C)(=O)=O + OC[S]	334
C-S	CS(=O)(=O)C[S] + [CH2]O	324
C-S	methyl radical, [CH3] + O=[S](=O)CSCO	309
C-S	C[S](=O)=O + [CH2]SCO	285